Bond dissociation enthalpies, calculated (gas phase, 298.15 K, ±0.6 kcal/mol):

CSc1ccc(C(C)C)c2ccc(C=O)cc12:

{"bond": "C-S", "radicals_formed": "[CH3] + CC(C)c1ccc([S])c2cc(C=O)ccc12", "bond_dissociation_enthalpy_kcal_per_mol": 64.9}
{"bond": "C-S", "radicals_formed": "C[S] + CC(C)c1cc[c]c2cc(C=O)ccc12", "bond_dissociation_enthalpy_kcal_per_mol": 86.6}
{"bond": "C-C", "radicals_formed": "CSc1cc[c]c2ccc(C=O)cc12 + C[CH]C", "bond_dissociation_enthalpy_kcal_per_mol": 100.3}
{"bond": "C-C", "radicals_formed": "C[CH]c1ccc(SC)c2cc(C=O)ccc12 + [CH3]", "bond_dissociation_enthalpy_kcal_per_mol": 74.7}
{"bond": "C-C", "radicals_formed": "CSc1ccc(C(C)C)c2cc[c]cc12 + [CH]=O", "bond_dissociation_enthalpy_kcal_per_mol": 100.0}
{"bond": "C-H", "radicals_formed": "[CH2]Sc1ccc(C(C)C)c2ccc(C=O)cc12 + [H]", "bond_dissociation_enthalpy_kcal_per_mol": 93.9}
{"bond": "C-H", "radicals_formed": "CSc1[c]cc(C(C)C)c2ccc(C=O)cc12 + [H]", "bond_dissociation_enthalpy_kcal_per_mol": 113.1}
{"bond": "C-H", "radicals_formed": "CSc1c[c]c(C(C)C)c2ccc(C=O)cc12 + [H]", "bond_dissociation_enthalpy_kcal_per_mol": 111.4}
{"bond": "C-H", "radicals_formed": "CSc1ccc([C](C)C)c2ccc(C=O)cc12 + [H]", "bond_dissociation_enthalpy_kcal_per_mol": 88.7}
{"bond": "C-H", "radicals_formed": "[CH2]C(C)c1ccc(SC)c2cc(C=O)ccc12 + [H]", "bond_dissociation_enthalpy_kcal_per_mol": 101.6}
{"bond": "C-H", "radicals_formed": "CSc1ccc(C(C)C)c2[c]cc(C=O)cc12 + [H]", "bond_dissociation_enthalpy_kcal_per_mol": 111.1}
{"bond": "C-H", "radicals_formed": "CSc1ccc(C(C)C)c2c[c]c(C=O)cc12 + [H]", "bond_dissociation_enthalpy_kcal_per_mol": 114.4}
{"bond": "C-H", "radicals_formed": "CSc1ccc(C(C)C)c2ccc([C]=O)cc12 + [H]", "bond_dissociation_enthalpy_kcal_per_mol": 91.2}
{"bond": "C-H", "radicals_formed": "CSc1ccc(C(C)C)c2ccc(C=O)[c]c12 + [H]", "bond_dissociation_enthalpy_kcal_per_mol": 113.4}

CSc1ccc(C(OC(F)(F)F)c2ccccc2)cc1:

{"bond": "C-S", "radicals_formed": "[CH3] + FC(F)(F)OC(c1ccccc1)c1ccc([S])cc1", "bond_dissociation_enthalpy_kcal_per_mol": 67.6}
{"bond": "C-S", "radicals_formed": "C[S] + FC(F)(F)OC(c1cc[c]cc1)c1ccccc1", "bond_dissociation_enthalpy_kcal_per_mol": 86.8}
{"bond": "C-C", "radicals_formed": "CSc1cc[c]cc1 + FC(F)(F)O[CH]c1ccccc1", "bond_dissociation_enthalpy_kcal_per_mol": 90.7}
{"bond": "C-O", "radicals_formed": "CSc1ccc([CH]c2ccccc2)cc1 + [O]C(F)(F)F", "bond_dissociation_enthalpy_kcal_per_mol": 81.5}
{"bond": "C-O", "radicals_formed": "CSc1ccc(C([O])c2ccccc2)cc1 + F[C](F)F", "bond_dissociation_enthalpy_kcal_per_mol": 104.4}
{"bond": "C-F", "radicals_formed": "CSc1ccc(C(O[C](F)F)c2ccccc2)cc1 + [F]", "bond_dissociation_enthalpy_kcal_per_mol": 127.4}
{"bond": "C-C", "radicals_formed": "CSc1ccc([CH]OC(F)(F)F)cc1 + [c]1ccccc1", "bond_dissociation_enthalpy_kcal_per_mol": 89.1}
{"bond": "C-H", "radicals_formed": "[CH2]Sc1ccc(C(OC(F)(F)F)c2ccccc2)cc1 + [H]", "bond_dissociation_enthalpy_kcal_per_mol": 94.1}
{"bond": "C-H", "radicals_formed": "CSc1[c]cc(C(OC(F)(F)F)c2ccccc2)cc1 + [H]", "bond_dissociation_enthalpy_kcal_per_mol": 112.7}
{"bond": "C-H", "radicals_formed": "CSc1c[c]c(C(OC(F)(F)F)c2ccccc2)cc1 + [H]", "bond_dissociation_enthalpy_kcal_per_mol": 113.2}
{"bond": "C-H", "radicals_formed": "CSc1ccc([C](OC(F)(F)F)c2ccccc2)cc1 + [H]", "bond_dissociation_enthalpy_kcal_per_mol": 83.0}
{"bond": "C-H", "radicals_formed": "CSc1ccc(C(OC(F)(F)F)c2[c]cccc2)cc1 + [H]", "bond_dissociation_enthalpy_kcal_per_mol": 113.2}
{"bond": "C-H", "radicals_formed": "CSc1ccc(C(OC(F)(F)F)c2c[c]ccc2)cc1 + [H]", "bond_dissociation_enthalpy_kcal_per_mol": 112.7}
{"bond": "C-H", "radicals_formed": "CSc1ccc(C(OC(F)(F)F)c2cc[c]cc2)cc1 + [H]", "bond_dissociation_enthalpy_kcal_per_mol": 112.9}

CSc1ccc(F)c2nncc(S(N)(=O)=O)c12:

{"bond": "C-S", "radicals_formed": "[CH3] + NS(=O)(=O)c1cnnc2c(F)ccc([S])c12", "bond_dissociation_enthalpy_kcal_per_mol": 66.4}
{"bond": "C-S", "radicals_formed": "C[S] + NS(=O)(=O)c1cnnc2c(F)cc[c]c12", "bond_dissociation_enthalpy_kcal_per_mol": 81.5}
{"bond": "C-F", "radicals_formed": "CSc1cc[c]c2nncc(S(N)(=O)=O)c12 + [F]", "bond_dissociation_enthalpy_kcal_per_mol": 125.3}
{"bond": "C-S", "radicals_formed": "CSc1ccc(F)c2nnc[c]c12 + N[S](=O)=O", "bond_dissociation_enthalpy_kcal_per_mol": 74.8}
{"bond": "N-S", "radicals_formed": "CSc1ccc(F)c2nncc([S](=O)=O)c12 + [NH2]", "bond_dissociation_enthalpy_kcal_per_mol": 74.2}
{"bond": "C-H", "radicals_formed": "[CH2]Sc1ccc(F)c2nncc(S(N)(=O)=O)c12 + [H]", "bond_dissociation_enthalpy_kcal_per_mol": 97.0}
{"bond": "C-H", "radicals_formed": "CSc1[c]cc(F)c2nncc(S(N)(=O)=O)c12 + [H]", "bond_dissociation_enthalpy_kcal_per_mol": 112.6}
{"bond": "C-H", "radicals_formed": "CSc1c[c]c(F)c2nncc(S(N)(=O)=O)c12 + [H]", "bond_dissociation_enthalpy_kcal_per_mol": 116.0}
{"bond": "C-H", "radicals_formed": "CSc1ccc(F)c2nn[c]c(S(N)(=O)=O)c12 + [H]", "bond_dissociation_enthalpy_kcal_per_mol": 112.4}
{"bond": "N-H", "radicals_formed": "CSc1ccc(F)c2nncc(S([NH])(=O)=O)c12 + [H]", "bond_dissociation_enthalpy_kcal_per_mol": 102.9}